# Deprotonation enthalpies (computed, isolated molecules, 298.15 K, ±2 kJ/mol)

## NNc1ccccc1

ion formed,atom,deprotonation enthalpy (kJ/mol)
N[N-]c1ccccc1,N,1519
[NH-]Nc1ccccc1,N,1593

## NC(CO)C(=O)OCc1ccccc1

ion formed,atom,deprotonation enthalpy (kJ/mol)
N[C-](CO)C(=O)OCc1ccccc1,C,1516
NC(C[O-])C(=O)OCc1ccccc1,O,1524
[NH-]C(CO)C(=O)OCc1ccccc1,N,1556

## N#CCC#Cc1ccc(N)cc1

ion formed,atom,deprotonation enthalpy (kJ/mol)
N#C[CH-]C#Cc1ccc(N)cc1,C,1450
N#CCC#Cc1ccc([NH-])cc1,N,1481